Relaxed molecules: computed positions (Å); atoms in the order of the SMILES, hydrogens last

atom  x (Å)   y (Å)   z (Å)
C1    -3.664  -0.347  -1.555
C2    -2.484  -0.874  -0.804
O3    -2.413  -1.928  -0.238
O4    -1.456  0.024   -0.852
C5    -0.319  -0.320  -0.107
C6    0.848   0.427   -0.720
N7    2.007   0.197   0.137
N8    3.202   0.682   -0.392
O9    4.107   0.893   0.397
O10   3.259   0.811   -1.602
C11   1.804   0.517   1.548
C12   0.573   -0.231  2.015
O13   -0.550  0.091   1.214
H14   -4.002  0.579   -1.093
H15   -3.375  -0.120  -2.579
H16   -4.459  -1.084  -1.542
H17   -0.159  -1.399  -0.135
H18   0.604   1.492   -0.782
H19   1.056   0.044   -1.712
H20   2.678   0.200   2.107
H21   1.666   1.595   1.679
H22   0.324   0.061   3.031
H23   0.756   -1.310  1.989

Bonds of each atom but hydrogen, with their lengths:
C1: C2 1.495, H14 1.089, H15 1.088, H16 1.084
C2: C1 1.495, O3 1.198, O4 1.366
O3: C2 1.198
O4: C2 1.366, C5 1.402
C5: O4 1.402, C6 1.515, O13 1.403, H17 1.091
C6: C5 1.515, N7 1.460, H18 1.094, H19 1.084
N7: C6 1.460, N8 1.394, C11 1.461
N8: N7 1.394, O9 1.219, O10 1.218
O9: N8 1.219
O10: N8 1.218
C11: N7 1.461, C12 1.514, H20 1.085, H21 1.095
C12: C11 1.514, O13 1.416, H22 1.086, H23 1.095
O13: C5 1.403, C12 1.416

Double bonds: C2=O3, N8=O9

SMILES: CC(=O)O[C@H]1CN([N+](=O)[O-])CCO1

---

atom  x (Å)   y (Å)   z (Å)
C1    -3.118  1.622   -0.401
C2    -3.157  0.133   -0.159
O3    -4.215  -0.469  -0.109
C4    -1.891  -0.603  0.020
C5    -0.669  -0.038  -0.021
C6    0.555   -0.780  0.155
C7    1.776   -0.210  0.112
C8    3.002   -0.955  0.288
C9    4.204   -0.370  0.238
Br10  5.801   -1.327  0.466
H11   -4.135  1.984   -0.505
H12   -2.631  2.132   0.429
H13   -2.554  1.847   -1.307
H14   -2.004  -1.666  0.192
H15   -0.575  1.028   -0.194
H16   0.471   -1.847  0.329
H17   1.858   0.857   -0.062
H18   2.928   -2.021  0.465
H19   4.351   0.684   0.065

Bonds of each atom but hydrogen, with their lengths:
C1: C2 1.509, H11 1.085, H12 1.089, H13 1.091
C2: C1 1.509, O3 1.218, C4 1.475
O3: C2 1.218
C4: C2 1.475, C5 1.347, H14 1.083
C5: C4 1.347, C6 1.442, H15 1.084
C6: C5 1.442, C7 1.348, H16 1.084
C7: C6 1.348, C8 1.445, H17 1.084
C8: C7 1.445, C9 1.338, H18 1.083
C9: C8 1.338, Br10 1.876, H19 1.078
Br10: C9 1.876

Double bonds: C2=O3, C4=C5, C6=C7, C8=C9

SMILES: CC(=O)/C=C/C=C/C=C/Br

---

atom  x (Å)   y (Å)   z (Å)
C1    3.554   -0.325  -1.334
C2    2.360   -0.103  -1.898
C3    2.198   -0.054  -3.392
C4    1.133   0.165   -1.133
C5    0.696   -0.446  -0.014
C6    1.447   -1.551  0.674
C7    -0.590  -0.040  0.597
C8    -1.666  0.422   -0.170
C9    -2.857  0.819   0.416
C10   -3.020  0.768   1.801
N11   -4.241  1.111   2.389
C12   -1.963  0.293   2.577
C13   -0.776  -0.110  1.981
H14   3.687   -0.307  -0.262
H15   4.429   -0.500  -1.944
H16   3.147   -0.217  -3.898
H17   1.488   -0.810  -3.729
H18   1.804   0.916   -3.700
H19   0.501   0.940   -1.556
H20   2.032   -1.174  1.517
H21   0.751   -2.291  1.068
H22   2.138   -2.038  -0.009
H23   -1.578  0.447   -1.248
H24   -3.678  1.154   -0.206
H25   -4.168  1.390   3.353
H26   -4.779  1.776   1.859
H27   -2.073  0.235   3.652
H28   0.025   -0.470  2.611

Bonds of each atom but hydrogen, with their lengths:
C1: C2 1.339, H14 1.080, H15 1.081
C2: C1 1.339, C3 1.504, C4 1.471
C3: C2 1.504, H16 1.088, H17 1.091, H18 1.091
C4: C2 1.471, C5 1.348, H19 1.086
C5: C4 1.348, C6 1.503, C7 1.481
C6: C5 1.503, H20 1.093, H21 1.090, H22 1.087
C7: C5 1.481, C8 1.400, C13 1.398
C8: C7 1.400, C9 1.385, H23 1.082
C9: C8 1.385, C10 1.395, H24 1.083
C10: C9 1.395, N11 1.398, C12 1.395
N11: C10 1.398, H25 1.006, H26 1.006
C12: C10 1.395, C13 1.388, H27 1.082
C13: C7 1.398, C12 1.388, H28 1.081

Double bonds: C1=C2, C4=C5
Aromatic bonds: C7:C8, C7:C13, C8:C9, C9:C10, C10:C12, C12:C13

SMILES: C=C(C)/C=C(\C)c1ccc(N)cc1

---

atom  x (Å)   y (Å)   z (Å)
C1    -3.594  -0.455  -0.864
C2    -2.146  -0.284  -1.248
O3    -1.771  -0.305  -2.400
N4    -1.295  -0.131  -0.177
C5    0.088   0.002   -0.186
C6    0.874   0.005   -1.336
C7    2.233   0.145   -1.119
N8    2.785   0.274   0.091
C9    1.934   0.264   1.121
C10   2.510   0.442   2.490
N11   0.608   0.131   1.035
H12   -3.826  -1.519  -0.857
H13   -3.825  -0.042  0.114
H14   -4.208  0.021   -1.621
H15   -1.685  -0.114  0.751
H16   0.445   -0.099  -2.316
H17   2.917   0.154   -1.957
H18   1.896   -0.064  3.228
H19   2.531   1.505   2.737
H20   3.529   0.068   2.516

Bonds of each atom but hydrogen, with their lengths:
C1: C2 1.508, H12 1.089, H13 1.086, H14 1.085
C2: C1 1.508, O3 1.212, N4 1.376
O3: C2 1.212
N4: C2 1.376, C5 1.389, H15 1.007
C5: N4 1.389, C6 1.393, N11 1.333
C6: C5 1.393, C7 1.383, H16 1.075
C7: C6 1.383, N8 1.336, H17 1.082
N8: C7 1.336, C9 1.336
C9: N8 1.336, C10 1.496, N11 1.335
C10: C9 1.496, H18 1.085, H19 1.092, H20 1.086
N11: C5 1.333, C9 1.335

Double bond: C2=O3
Aromatic bonds: C5:C6, C5:N11, C6:C7, C7:N8, N8:C9, C9:N11

SMILES: CC(=O)Nc1ccnc(C)n1

---

atom  x (Å)   y (Å)   z (Å)
N1    -0.078  2.094   1.676
C2    1.339   1.982   1.321
C3    1.654   0.585   0.788
C4    0.924   0.248   -0.483
N5    1.252   0.723   -1.631
O6    2.370   1.566   -1.540
C7    -0.221  -0.692  -0.491
C8    -0.542  -1.405  -1.652
C9    -1.614  -2.283  -1.673
C10   -2.377  -2.450  -0.522
Cl11  -3.715  -3.548  -0.543
C12   -2.080  -1.755  0.640
C13   -0.998  -0.882  0.652
H14   -0.643  2.132   0.836
H15   -0.242  2.966   2.162
H16   1.920   2.134   2.229
H17   1.665   2.724   0.589
H18   2.722   0.529   0.579
H19   1.415   -0.154  1.550
H20   2.509   1.812   -2.457
H21   0.062   -1.268  -2.536
H22   -1.857  -2.840  -2.565
H23   -2.688  -1.895  1.521
H24   -0.781  -0.322  1.551

Bonds of each atom but hydrogen, with their lengths:
N1: C2 1.465, H14 1.013, H15 1.012
C2: N1 1.465, C3 1.528, H16 1.089, H17 1.092
C3: C2 1.528, C4 1.504, H18 1.090, H19 1.088
C4: C3 1.504, N5 1.285, C7 1.481
N5: C4 1.285, O6 1.403
O6: N5 1.403, H20 0.960
C7: C4 1.481, C8 1.400, C13 1.395
C8: C7 1.400, C9 1.386, H21 1.079
C9: C8 1.386, C10 1.391, H22 1.079
C10: C9 1.391, Cl11 1.731, C12 1.386
Cl11: C10 1.731
C12: C10 1.386, C13 1.390, H23 1.080
C13: C7 1.395, C12 1.390, H24 1.081

Double bond: C4=N5
Aromatic bonds: C7:C8, C7:C13, C8:C9, C9:C10, C10:C12, C12:C13

SMILES: NCC/C(=N\O)c1ccc(Cl)cc1

---

atom  x (Å)   y (Å)   z (Å)
C1    2.978   1.201   -1.028
S2    1.348   0.830   -1.595
O3    1.442   0.309   -2.928
O4    0.511   1.959   -1.319
C5    0.835   -0.534  -0.564
S6    0.817   -0.184  1.204
S7    -0.893  0.863   1.512
C8    -2.099  -0.420  1.959
C9    -2.858  -0.988  0.789
F10   -1.999  -1.705  -0.036
H11   2.933   1.511   0.011
H12   3.612   0.329   -1.163
H13   3.322   2.018   -1.657
H14   1.537   -1.351  -0.731
H15   -0.152  -0.827  -0.918
H16   -1.591  -1.203  2.517
H17   -2.807  0.076   2.628
H18   -3.309  -0.200  0.188
H19   -3.628  -1.681  1.131

Bonds of each atom but hydrogen, with their lengths:
C1: S2 1.765, H11 1.085, H12 1.087, H13 1.087
S2: C1 1.765, O3 1.434, O4 1.432, C5 1.785
O3: S2 1.434
O4: S2 1.432
C5: S2 1.785, S6 1.802, H14 1.090, H15 1.089
S6: C5 1.802, S7 2.029
S7: S6 2.029, C8 1.817
C8: S7 1.817, C9 1.506, H16 1.087, H17 1.093
C9: C8 1.506, F10 1.390, H18 1.089, H19 1.091
F10: C9 1.390

Double bonds: S2=O3, S2=O4

SMILES: CS(=O)(=O)CSSCCF